Isomers of C5H9NO4Si (calculated, gas phase, 298.15 K, from a machine-learned potential, ±2 kJ/mol):

isomer: relative enthalpy (kJ/mol)
O=C(O)C/C=N\OC(=O)C[SiH3]: 0.0
CC(=O)OCC(=O)O/N=C\[SiH3]: 57.8
C[Si](C)(C)C(=O)C(=O)[N+](=O)[O-]: 150.4
C=C[C@@H]([SiH3])OC(=O)C[N+](=O)[O-]: 249.4